A distorted molecule, computed positions (Å) and forces (eV/Å, ±0.009). Atoms in the order of the SMILES, hydrogens last

CN(C)CC(=O)/C=C\CN:

Energy above the relaxed shape: 3.745 eV

atom x y z Fx Fy Fz
C1 0.974 -1.767 1.142 2.810 2.883 3.983
N2 1.198 -1.594 -0.230 -2.098 2.622 -1.455
C3 1.833 -2.658 -0.914 0.218 -3.701 2.614
C4 -0.146 -1.283 -0.844 1.759 1.021 1.355
C5 -0.770 0.201 -0.465 6.455 -5.314 -2.476
O6 -1.879 0.253 -0.241 -7.788 0.650 1.580
C7 0.170 1.250 -0.498 0.830 -3.962 -2.044
C8 -0.057 2.244 0.217 5.155 8.313 1.653
C9 -1.201 2.683 0.921 -2.044 -4.727 0.064
N10 -2.244 3.084 0.105 -4.325 -2.729 -2.558
H11 0.566 -0.685 1.720 0.774 -3.243 -1.899
H12 0.461 -2.645 1.525 -0.792 -0.180 -0.374
H13 2.029 -1.852 1.611 -1.468 0.036 -0.380
H14 2.811 -2.992 -0.437 -0.769 1.172 -0.718
H15 1.902 -2.604 -1.976 0.096 0.606 -0.607
H16 1.244 -3.611 -0.662 0.269 0.600 -0.777
H17 0.027 -1.389 -1.865 0.097 0.605 -2.122
H18 -0.771 -2.120 -0.642 -1.360 -0.358 0.763
H19 1.110 0.983 -0.848 1.528 -0.021 -0.946
H20 0.902 3.126 0.168 -2.635 -2.473 0.397
H21 -1.032 3.377 1.591 1.273 3.712 3.144
H22 -1.555 1.821 1.539 0.023 0.427 -0.364
H23 -2.627 2.275 -0.577 1.419 2.367 2.364
H24 -2.013 3.828 -0.471 0.574 1.693 -1.193

Bond to hydrogen, length, relaxed length, force on H away from its neighbour:
C1–H11 1.293 1.089 -3.808
C1–H12 1.087 1.100 0.388
C1–H13 1.158 1.088 -1.494
C3–H14 1.138 1.089 -1.306
C3–H15 1.066 1.088 0.642
C3–H16 1.148 1.101 -0.806
C4–H17 1.041 1.095 2.036
C4–H18 1.064 1.099 1.225
C7–H19 1.038 1.081 1.708
C8–H20 1.304 1.085 -3.626
C9–H21 0.979 1.090 5.001
C9–H22 1.118 1.089 -0.538
N10–H23 1.125 1.013 -3.617
N10–H24 0.969 1.012 2.146